Conformers, computed (gas phase, atoms numbered as in the SMILES, hydrogens last, ±0.004 eV)

C[P@@](C[C@@H](S[C@H]1CCCN1)C(=O)Nc1ncco1)c1cccnn1:

| conformer | shape | relative energy (eV) |
| --- | --- | --- |
| 1 | C1-P2-C3-C4 -177°; P2-C3-C4-S5 178°; C3-C4-S5-C6 50°; C4-S5-C6-C7 -63°; C3-C4-C11-O12 92°; hydrogen bond N13-H···N10 1.75 Å | 0.000 |
| 2 | C1-P2-C3-C4 -69°; P2-C3-C4-S5 -178°; C3-C4-S5-C6 39°; C4-S5-C6-C7 -70°; C3-C4-C11-O12 114°; hydrogen bond N13-H···N10 1.84 Å | 0.159 |
| 3 | C1-P2-C3-C4 -101°; P2-C3-C4-S5 66°; C3-C4-S5-C6 -164°; C4-S5-C6-C7 -174°; C3-C4-C11-O12 86° | 0.171 |
| 4 | C1-P2-C3-C4 164°; P2-C3-C4-S5 70°; C3-C4-S5-C6 -139°; C4-S5-C6-C7 65°; C3-C4-C11-O12 -39° | 0.183 |
| 5 | C1-P2-C3-C4 -171°; P2-C3-C4-S5 -47°; C3-C4-S5-C6 -99°; C4-S5-C6-C7 -71°; C3-C4-C11-O12 130° | 0.205 |

C[P@@](C[C@H](S[C@H]1CCCN1)C(=O)Nc1ncco1)c1cccnn1:

| conformer | shape | relative energy (eV) |
| --- | --- | --- |
| 1 | C1-P2-C3-C4 69°; P2-C3-C4-S5 -152°; C3-C4-S5-C6 178°; C4-S5-C6-C7 -156°; C3-C4-C11-O12 29°; hydrogen bond N13-H···N10 1.98 Å | 0.000 |
| 2 | C1-P2-C3-C4 56°; P2-C3-C4-S5 -156°; C3-C4-S5-C6 92°; C4-S5-C6-C7 170°; C3-C4-C11-O12 32° | 0.103 |
| 3 | C1-P2-C3-C4 -81°; P2-C3-C4-S5 -163°; C3-C4-S5-C6 -39°; C4-S5-C6-C7 169°; C3-C4-C11-O12 -115°; hydrogen bond N13-H···N10 1.86 Å | 0.151 |
| 4 | C1-P2-C3-C4 177°; P2-C3-C4-S5 -167°; C3-C4-S5-C6 -45°; C4-S5-C6-C7 -178°; C3-C4-C11-O12 34°; hydrogen bond N10-H···O12 2.08 Å | 0.193 |
| 5 | C1-P2-C3-C4 179°; P2-C3-C4-S5 60°; C3-C4-S5-C6 173°; C4-S5-C6-C7 179°; C3-C4-C11-O12 98° | 0.350 |

C[P@@](C/C=C/[C@@H]1CCN[C@@H](N)C1)n1nnnc1C#COC(F)(F)F:

| conformer | shape | relative energy (eV) |
| --- | --- | --- |
| 1 | C1-P2-C3-C4 153°; P2-C3-C4-C5 85°; C4-C5-C6-C7 3°; N9-C10-N11-H39 -55°; C1-P2-N13-N14 -36°; C5 on C6 equatorial; N11 on C10 axial | 0.000 |
| 2 | C1-P2-C3-C4 -77°; P2-C3-C4-C5 110°; C4-C5-C6-C7 124°; N9-C10-N11-H39 60°; C1-P2-N13-N14 -48°; C5 on C6 equatorial; N11 on C10 axial | 0.047 |
| 3 | C1-P2-C3-C4 -78°; P2-C3-C4-C5 108°; C4-C5-C6-C7 123°; N9-C10-N11-H39 58°; C1-P2-N13-N14 -49°; C5 on C6 equatorial; N11 on C10 axial | 0.048 |
| 4 | C1-P2-C3-C4 53°; P2-C3-C4-C5 -106°; C4-C5-C6-C7 -119°; N9-C10-N11-H39 -166°; C1-P2-N13-N14 -14°; C5 on C6 equatorial; N11 on C10 axial | 0.058 |
| 5 | C1-P2-C3-C4 50°; P2-C3-C4-C5 -105°; C4-C5-C6-C7 0°; N9-C10-N11-H39 -65°; C1-P2-N13-N14 -22°; C5 on C6 equatorial; N11 on C10 axial | 0.061 |